Conformers (computed, gas phase, atoms numbered as in the SMILES, hydrogens last, ±0.4 kJ/mol)

**COCC(=O)OP(=O)(O)O**

{"conformer": "1", "shape": "C1-O2-C3-C4 75°; O2-C3-C4-O5 2°; C3-C4-O6-P7 -168°; C4-O6-P7-O8 79°; O6-P7-O9-H16 -115°; hydrogen bond O10-H···O5 2.02 Å", "delta_e_kj_per_mol": 0.0}
{"conformer": "2", "shape": "C1-O2-C3-C4 78°; O2-C3-C4-O5 -176°; C3-C4-O6-P7 171°; C4-O6-P7-O8 165°; O6-P7-O9-H16 -39°; hydrogen bond O9-H···O5 1.86 Å", "delta_e_kj_per_mol": 3.3}
{"conformer": "3", "shape": "C1-O2-C3-C4 -74°; O2-C3-C4-O5 163°; C3-C4-O6-P7 -168°; C4-O6-P7-O8 79°; O6-P7-O9-H16 -113°; hydrogen bond O10-H···O5 2.02 Å", "delta_e_kj_per_mol": 3.9}
{"conformer": "4", "shape": "C1-O2-C3-C4 77°; O2-C3-C4-O5 -3°; C3-C4-O6-P7 165°; C4-O6-P7-O8 -74°; O6-P7-O9-H16 -59°; hydrogen bond O9-H···O5 2.07 Å", "delta_e_kj_per_mol": 4.5}

**CS(=O)(=O)[C@@H]1CCN[C@@H]2NCC[C@@H]2[C@H]1C(=O)N[C@H]1CCCSCC1**

{"conformer": "1", "shape": "C1-S2-C5-C6 -58°; C13-C14-C15-O16 37°; C14-C15-N17-C18 -168°; C15-N17-C18-C19 71°; hydrogen bond N8-H···O4 2.26 Å; hydrogen bond N17-H···O3 2.08 Å", "delta_e_kj_per_mol": 0.0}
{"conformer": "2", "shape": "C1-S2-C5-C6 76°; C13-C14-C15-O16 62°; C14-C15-N17-C18 -17°; C15-N17-C18-C19 116°", "delta_e_kj_per_mol": 11.0}
{"conformer": "3", "shape": "C1-S2-C5-C6 -84°; C13-C14-C15-O16 56°; C14-C15-N17-C18 -172°; C15-N17-C18-C19 69°", "delta_e_kj_per_mol": 11.1}
{"conformer": "4", "shape": "C1-S2-C5-C6 73°; C13-C14-C15-O16 49°; C14-C15-N17-C18 -171°; C15-N17-C18-C19 154°", "delta_e_kj_per_mol": 12.2}
{"conformer": "5", "shape": "C1-S2-C5-C6 -157°; C13-C14-C15-O16 76°; C14-C15-N17-C18 2°; C15-N17-C18-C19 143°", "delta_e_kj_per_mol": 19.6}

**CS(=O)(=O)[C@@H]1CCN[C@@H]2NCC[C@H]2[C@@H]1C(=O)N[C@H]1CCCSCC1**

{"conformer": "1", "shape": "C1-S2-C5-C6 43°; C13-C14-C15-O16 -67°; C14-C15-N17-C18 176°; C15-N17-C18-C19 160°", "delta_e_kj_per_mol": 0.0}
{"conformer": "2", "shape": "C1-S2-C5-C6 48°; C13-C14-C15-O16 -59°; C14-C15-N17-C18 176°; C15-N17-C18-C19 164°", "delta_e_kj_per_mol": 2.3}
{"conformer": "3", "shape": "C1-S2-C5-C6 40°; C13-C14-C15-O16 -73°; C14-C15-N17-C18 177°; C15-N17-C18-C19 162°", "delta_e_kj_per_mol": 15.9}
{"conformer": "4", "shape": "C1-S2-C5-C6 -155°; C13-C14-C15-O16 129°; C14-C15-N17-C18 166°; C15-N17-C18-C19 81°; hydrogen bond N17-H···O3 2.15 Å", "delta_e_kj_per_mol": 28.2}

**C1=C(C2CC2)C[C@@H]1C1CC1**

{"conformer": "1", "shape": "C1-C2-C3-C4 -79°; C6-C7-C8-C9 -139°", "delta_e_kj_per_mol": 0.0}
{"conformer": "2", "shape": "C1-C2-C3-C4 6°; C6-C7-C8-C9 165°", "delta_e_kj_per_mol": 0.1}
{"conformer": "3", "shape": "C1-C2-C3-C4 -8°; C6-C7-C8-C9 166°", "delta_e_kj_per_mol": 0.3}

**NCc1ccccc1[C@@H](O)C=O**

{"conformer": "1", "shape": "H13-N1-C2-C3 64°; N1-C2-C3-C4 -113°; C7-C8-C9-O10 -39°; C8-C9-O10-H22 124°; C8-C9-C11-O12 -122°; hydrogen bond O10-H···O12 1.99 Å", "delta_e_kj_per_mol": 0.0}
{"conformer": "2", "shape": "H13-N1-C2-C3 62°; N1-C2-C3-C4 -111°; C7-C8-C9-O10 115°; C8-C9-O10-H22 48°; C8-C9-C11-O12 19°; hydrogen bond O10-H···N1 1.83 Å", "delta_e_kj_per_mol": 2.4}
{"conformer": "3", "shape": "H13-N1-C2-C3 171°; N1-C2-C3-C4 103°; C7-C8-C9-O10 114°; C8-C9-O10-H22 144°; C8-C9-C11-O12 -139°; hydrogen bond O10-H···O12 2.02 Å", "delta_e_kj_per_mol": 5.8}
{"conformer": "4", "shape": "H13-N1-C2-C3 -173°; N1-C2-C3-C4 121°; C7-C8-C9-O10 166°; C8-C9-O10-H22 59°; C8-C9-C11-O12 86°; hydrogen bond O10-H···N1 1.84 Å", "delta_e_kj_per_mol": 10.1}

**COc1ccc([P@@H]CP(C)C)cc1**

{"conformer": "1", "shape": "C1-O2-C3-C4 180°; C5-C6-P7-C8 91°; C6-P7-C8-P9 46°; P7-C8-P9-C10 169°", "delta_e_kj_per_mol": 0.0}
{"conformer": "2", "shape": "C1-O2-C3-C4 1°; C5-C6-P7-C8 113°; C6-P7-C8-P9 165°; P7-C8-P9-C10 71°", "delta_e_kj_per_mol": 3.3}
{"conformer": "3", "shape": "C1-O2-C3-C4 -179°; C5-C6-P7-C8 96°; C6-P7-C8-P9 66°; P7-C8-P9-C10 81°", "delta_e_kj_per_mol": 4.1}
{"conformer": "4", "shape": "C1-O2-C3-C4 0°; C5-C6-P7-C8 96°; C6-P7-C8-P9 67°; P7-C8-P9-C10 80°", "delta_e_kj_per_mol": 4.3}
{"conformer": "5", "shape": "C1-O2-C3-C4 178°; C5-C6-P7-C8 93°; C6-P7-C8-P9 -83°; P7-C8-P9-C10 -177°", "delta_e_kj_per_mol": 4.8}